Reaction thermochemistry, computed (isolated molecules, 298.15 K, from a machine-learned potential, ±0.4 kcal/mol)

reaction,ΔH (kcal/mol),ΔG (kcal/mol)
C#CC1OC1Cl + Cl → C#CC1CO1 + ClCl,30.1,29.7
C#CC1(Cl)CO1 + Cl → C#CC1CO1 + ClCl,27.8,27.2
C=CC1CO1 → C#CC1CO1 + [H][H],43.9,35.1
C#C + CC1CO1 → C#CC1CO1 + C,-3.0,-3.0
C#CC(O)CO → C#CC1CO1 + O,23.1,12.5